Enthalpies of homolysis, computed (isolated molecules, 298.15 K, from a machine-learned potential, ±1.9 kJ/mol):

CC(=O)NN1CCCC1:

| bond | radicals formed | enthalpy of homolysis (kJ/mol) |
| --- | --- | --- |
| C-H | [CH2]C(=O)NN1CCCC1 + hydrogen atom ([H]) | 411.4 |
| C-H | CC(=O)NN1C[CH]CC1 + hydrogen atom ([H]) | 408.5 |
| C-H | CC(=O)NN1[CH]CCC1 + hydrogen atom ([H]) | 386.5 |
| C-C | methyl radical ([CH3]) + O=[C]NN1CCCC1 | 366.3 |
| N-H | CC(=O)[N]N1CCCC1 + hydrogen atom ([H]) | 336.1 |
| C-N | acetyl radical (C[C]=O) + [NH]N1CCCC1 | 315.0 |
| N-N | CC([NH])=O + C1CC[N]C1 | 288.1 |

CC(CO)C1CC1:

| bond | radicals formed | enthalpy of homolysis (kJ/mol) |
| --- | --- | --- |
| C-H | CC(CO)C1[CH]C1 + hydrogen atom ([H]) | 454.6 |
| C-H | CC(CO)[C]1CC1 + hydrogen atom ([H]) | 444.9 |
| O-H | CC(C[O])C1CC1 + hydrogen atom ([H]) | 439.7 |
| C-H | [CH2]C(CO)C1CC1 + hydrogen atom ([H]) | 425.8 |
| C-C | C[CH]CO + [CH]1CC1 | 411.3 |
| C-H | C[C](CO)C1CC1 + hydrogen atom ([H]) | 404.0 |
| C-H | CC([CH]O)C1CC1 + hydrogen atom ([H]) | 403.3 |
| C-O | [CH2]C(C)C1CC1 + hydroxyl radical ([OH]) | 397.3 |
| C-C | methyl radical ([CH3]) + OC[CH]C1CC1 | 366.7 |
| C-C | C[CH]C1CC1 + [CH2]O | 352.8 |

C=C(C)COCOC:

| bond | radicals formed | enthalpy of homolysis (kJ/mol) |
| --- | --- | --- |
| C-H | [CH]=C(C)COCOC + hydrogen atom ([H]) | 468.2 |
| C-C | C=[C]COCOC + methyl radical ([CH3]) | 423.2 |
| C-H | C=C(C)CO[CH]OC + hydrogen atom ([H]) | 407.9 |
| C-H | [CH2]OCOCC(=C)C + hydrogen atom ([H]) | 407.2 |
| C-C | C=[C]C + [CH2]OCOC | 401.2 |
| C-H | [CH2]C(=C)COCOC + hydrogen atom ([H]) | 372.9 |
| C-O | C=C(C)C[O] + [CH2]OC | 372.0 |
| C-O | [CH2]OCC(=C)C + methoxy radical (C[O]) | 370.9 |
| C-O | C=C(C)COC[O] + methyl radical ([CH3]) | 347.4 |
| C-H | C=C(C)[CH]OCOC + hydrogen atom ([H]) | 347.0 |
| C-O | [CH2]C(=C)C + COC[O] | 300.3 |

C#CCC=CC(C)=O:

| bond | radicals formed | enthalpy of homolysis (kJ/mol) |
| --- | --- | --- |
| C-H | [C]#CCC=CC(C)=O + hydrogen atom ([H]) | 558.4 |
| C-H | C#CCC=[C]C(C)=O + hydrogen atom ([H]) | 463.1 |
| C-H | C#CC[C]=CC(C)=O + hydrogen atom ([H]) | 456.6 |
| C-C | [C]#C + [CH2]C=CC(C)=O | 449.0 |
| C-C | [CH]=CCC#C + acetyl radical (C[C]=O) | 406.2 |
| C-H | C#CCC=CC([CH2])=O + hydrogen atom ([H]) | 400.7 |
| C-C | C#C[CH2] + [CH]=CC(C)=O | 375.1 |
| C-C | C#CCC=C[C]=O + methyl radical ([CH3]) | 352.2 |
| C-H | C#C[CH]C=CC(C)=O + hydrogen atom ([H]) | 322.1 |

COCC(C)=O:

| bond | radicals formed | enthalpy of homolysis (kJ/mol) |
| --- | --- | --- |
| C-H | [CH2]OCC(C)=O + hydrogen atom ([H]) | 405.0 |
| C-H | [CH2]C(=O)COC + hydrogen atom ([H]) | 400.0 |
| C-C | COC[C]=O + methyl radical ([CH3]) | 354.3 |
| C-H | CO[CH]C(C)=O + hydrogen atom ([H]) | 352.2 |
| C-O | methyl radical ([CH3]) + CC(=O)C[O] | 347.2 |
| C-C | [CH2]OC + acetyl radical (C[C]=O) | 329.9 |
| C-O | methoxy radical (C[O]) + [CH2]C(C)=O | 328.4 |

C=CC(C=O)CF:

| bond | radicals formed | enthalpy of homolysis (kJ/mol) |
| --- | --- | --- |
| C-F | [CH2]C(C=C)C=O + fluorine atom ([F]) | 468.5 |
| C-H | [CH]=CC(C=O)CF + hydrogen atom ([H]) | 468.4 |
| C-H | C=[C]C(C=O)CF + hydrogen atom ([H]) | 453.4 |
| C-H | C=CC([CH]F)C=O + hydrogen atom ([H]) | 420.5 |
| C-C | vinyl radical ([CH]=C) + O=C[CH]CF | 381.9 |
| C-H | C=CC([C]=O)CF + hydrogen atom ([H]) | 378.2 |
| C-H | C=C[C](C=O)CF + hydrogen atom ([H]) | 333.7 |
| C-C | C=C[CH]C=O + [CH2]F | 293.6 |
| C-C | C=C[CH]CF + formyl radical ([CH]=O) | 282.3 |

ON=CC1NCCS1:

| bond | radicals formed | enthalpy of homolysis (kJ/mol) |
| --- | --- | --- |
| C-H | ON=[C]C1NCCS1 + hydrogen atom ([H]) | 442.0 |
| N-H | ON=CC1[N]CCS1 + hydrogen atom ([H]) | 400.1 |
| C-H | ON=CC1N[CH]CS1 + hydrogen atom ([H]) | 393.8 |
| C-H | ON=CC1NC[CH]S1 + hydrogen atom ([H]) | 385.5 |
| C-C | [CH]=NO + [CH]1NCCS1 | 366.8 |
| O-H | [O]N=CC1NCCS1 + hydrogen atom ([H]) | 352.7 |
| C-H | ON=C[C]1NCCS1 + hydrogen atom ([H]) | 310.8 |
| N-O | hydroxyl radical ([OH]) + [N]=CC1NCCS1 | 260.1 |

O=C(O)CC=CCF:

| bond | radicals formed | enthalpy of homolysis (kJ/mol) |
| --- | --- | --- |
| C-H | O=C(O)CC=[C]CF + hydrogen atom ([H]) | 462.3 |
| C-H | O=C(O)C[C]=CCF + hydrogen atom ([H]) | 462.0 |
| O-H | [O]C(=O)CC=CCF + hydrogen atom ([H]) | 460.7 |
| C-O | O=[C]CC=CCF + hydroxyl radical ([OH]) | 457.5 |
| C-C | [CH]=CCC(=O)O + [CH2]F | 428.9 |
| C-F | [CH2]C=CCC(=O)O + fluorine atom ([F]) | 407.5 |
| C-C | [CH2]C(=O)O + [CH]=CCF | 407.4 |
| C-H | O=C(O)CC=C[CH]F + hydrogen atom ([H]) | 355.2 |
| C-H | O=C(O)[CH]C=CCF + hydrogen atom ([H]) | 343.8 |
| C-C | O=[C]O + [CH2]C=CCF | 325.3 |